## Effects of one substituent (computed, isolated molecules, 298.15 K, from a machine-learned potential, ±0.02 eV)

### Bond dissociation enthalpy

substituent: molecule | product | bond dissociation enthalpy (eV)
2-furyl: BCc1ccco1 | B[CH]c1ccco1 + [H] | 3.296
methoxy: BCOC | B[CH]OC + [H] | 3.333
mercapto: BCS | B[CH]S + [H] | 3.336
phenoxy: BCOc1ccccc1 | B[CH]Oc1ccccc1 + [H] | 3.435
4-nitrophenyl: BCc1ccc([N+](=O)[O-])cc1 | B[CH]c1ccc([N+](=O)[O-])cc1 + [H] | 3.521
4-(trifluoromethyl)phenyl: BCc1ccc(C(F)(F)F)cc1 | B[CH]c1ccc(C(F)(F)F)cc1 + [H] | 3.523
acetoxy: BCOC(C)=O | B[CH]OC(C)=O + [H] | 3.602
oxiranyl: BCC1CO1 | B[CH]C1CO1 + [H] | 3.804
cyclobutyl: BCC1CCC1 | B[CH]C1CCC1 + [H] | 3.836
benzyl: BCCc1ccccc1 | B[CH]Cc1ccccc1 + [H] | 3.866
allyl: BCCC=C | B[CH]CC=C + [H] | 3.867
isopropyl: BCC(C)C | B[CH]C(C)C + [H] | 3.879
2-oxopropyl: BCCC(C)=O | B[CH]CC(C)=O + [H] | 3.894
hydroxymethyl: BCCO | B[CH]CO + [H] | 3.905
chloromethyl: BCCCl | B[CH]CCl + [H] | 3.948
cyanomethyl: BCCC#N | B[CH]CC#N + [H] | 3.968
methoxycarbonyl: BCC(=O)OC | B[CH]C(=O)OC + [H] | 4.028
carboxy: BCC(=O)O | B[CH]C(=O)O + [H] | 4.054
silyl: BC[SiH3] | B[CH][SiH3] + [H] | 4.191
trimethylsilyl: BC[Si](C)(C)C | B[CH][Si](C)(C)C + [H] | 4.202

### Deprotonation enthalpy

substituent: molecule | product | deprotonation enthalpy (eV)
trifluoromethyl: O=C(CC1CC1)C(F)(F)F | O=C([CH-]C1CC1)C(F)(F)F | 14.998
chloro: O=C(Cl)CC1CC1 | O=C(Cl)[CH-]C1CC1 | 15.154
acetyl: CC(=O)C(=O)CC1CC1 | CC(=O)C(=O)[CH-]C1CC1 | 15.250
dimethylphosphino: CP(C)C(=O)CC1CC1 | CP(C)C(=O)[CH-]C1CC1 | 15.373
2-oxopropyl: CC(=O)CC(=O)CC1CC1 | CC(=O)CC(=O)[CH-]C1CC1 | 15.396
ethynyl: C#CC(=O)CC1CC1 | C#CC(=O)[CH-]C1CC1 | 15.419
propargyl: C#CCC(=O)CC1CC1 | C#CCC(=O)[CH-]C1CC1 | 15.579
phenoxy: O=C(CC1CC1)Oc1ccccc1 | O=C([CH-]C1CC1)Oc1ccccc1 | 15.613
benzyl: O=C(Cc1ccccc1)CC1CC1 | O=C([CH-]C1CC1)Cc1ccccc1 | 15.618
aminomethyl: NCC(=O)CC1CC1 | NCC(=O)[CH-]C1CC1 | 15.655
isopropyl: CC(C)C(=O)CC1CC1 | CC(C)C(=O)[CH-]C1CC1 | 15.717
H: O=CCC1CC1 | O=C[CH-]C1CC1 | 15.755
hydroxy: O=C(O)CC1CC1 | O=C(O)[CH-]C1CC1 | 15.959

### Loss of water

substituent: molecule | product | reaction enthalpy (eV)
carboxy: O=C(O)CC(O)O | O=C(O)C=CO + O | 0.311
nitro: O=[N+]([O-])CC(O)O | O=[N+]([O-])C=CO + O | 0.422
ethynyl: C#CCC(O)O | C#CC=CO + O | 0.445
methylsulfinyl: CS(=O)CC(O)O | CS(=O)C=CO + O | 0.547
trimethylsilyl: C[Si](C)(C)CC(O)O | C[Si](C)(C)C=CO + O | 0.575
acetamido: CC(=O)NCC(O)O | CC(=O)NC=CO + O | 0.584
phenoxy: OC(O)COc1ccccc1 | OC=COc1ccccc1 + O | 0.604
phenyl: OC(O)Cc1ccccc1 | OC=Cc1ccccc1 + O | 0.609
4-methoxyphenyl: COc1ccc(CC(O)O)cc1 | COc1ccc(C=CO)cc1 + O | 0.616
tert-butyl: CC(C)(C)CC(O)O | CC(C)(C)C=CO + O | 0.634
aminomethyl: NCCC(O)O | NCC=CO + O | 0.643
bromo: OC(O)CBr | OC=CBr + O | 0.644
carboxymethyl: O=C(O)CCC(O)O | O=C(O)CC=CO + O | 0.659
2-oxopropyl: CC(=O)CCC(O)O | CC(=O)CC=CO + O | 0.660
allyl: C=CCCC(O)O | C=CCC=CO + O | 0.667
ethyl: CCCC(O)O | CCC=CO + O | 0.689
acetoxy: CC(=O)OCC(O)O | CC(=O)OC=CO + O | 0.710
fluoromethyl: OC(O)CCF | OC=CCF + O | 0.718
H: CC(O)O | C=CO + O | 0.732
propargyl: C#CCCC(O)O | C#CCC=CO + O | 0.753